Calculated torsional energies of CC(C)(C)CC(=O)Cl (gas phase, the rest relaxed at each angle, atoms numbered as in the SMILES, hydrogens last, ±0.4 kJ/mol)

| C2-C5-C6-O7 angle (degrees) | torsional energy (kJ/mol) |
| --- | --- |
| 0 | 0.0 |
| 30 | 3.1 |
| 60 | 4.1 |
| 90 | 3.2 |
| 120 | 9.3 |
| 150 | 17.3 |
| 180 | 21.6 |
| 210 | 17.3 |
| 240 | 9.3 |
| 270 | 3.2 |
| 300 | 4.1 |
| 330 | 3.1 |